## Conformers, computed (gas phase, atoms numbered as in the SMILES, hydrogens last, from a machine-learned potential, ±0.004 eV)

### CC(=O)N[C@H]1c2cnsc2[C@H]([C@H](C)N)[C@H]([N+](=O)[O-])C[C@H]1Br

conformer: shape | ΔE (eV)
1: C1-C2-N4-C5 172°; C2-N4-C5-C6 133°; C10-C11-C12-C13 80°; C11-C12-N14-H33 76°; C11-C15-N16-O17 -112° | 0.000
2: C1-C2-N4-C5 170°; C2-N4-C5-C6 146°; C10-C11-C12-C13 85°; C11-C12-N14-H33 75°; C11-C15-N16-O17 9° | 0.037
3: C1-C2-N4-C5 171°; C2-N4-C5-C6 151°; C10-C11-C12-C13 178°; C11-C12-N14-H33 175°; C11-C15-N16-O17 -129° | 0.064
4: C1-C2-N4-C5 171°; C2-N4-C5-C6 153°; C10-C11-C12-C13 -177°; C11-C12-N14-H33 73°; C11-C15-N16-O17 -132° | 0.125
5: C1-C2-N4-C5 172°; C2-N4-C5-C6 78°; C10-C11-C12-C13 85°; C11-C12-N14-H33 73°; C11-C15-N16-O17 74° | 0.196

### CC(=O)N[C@H]1c2cnsc2[C@H]([C@H](C)N)[C@H]([N+](=O)[O-])C[C@@H]1Br

1: C1-C2-N4-C5 -167°; C2-N4-C5-C6 -73°; C10-C11-C12-C13 84°; C11-C12-N14-H33 -170°; C11-C15-N16-O17 69° | 0.000
2: C1-C2-N4-C5 172°; C2-N4-C5-C6 83°; C10-C11-C12-C13 84°; C11-C12-N14-H33 -172°; C11-C15-N16-O17 3° | 0.030
3: C1-C2-N4-C5 -179°; C2-N4-C5-C6 -65°; C10-C11-C12-C13 -178°; C11-C12-N14-H33 -59°; C11-C15-N16-O17 -60° | 0.033
4: C1-C2-N4-C5 -177°; C2-N4-C5-C6 -66°; C10-C11-C12-C13 -76°; C11-C12-N14-H33 169°; C11-C15-N16-O17 -54° | 0.083
5: C1-C2-N4-C5 -178°; C2-N4-C5-C6 -67°; C10-C11-C12-C13 70°; C11-C12-N14-H33 -54°; C11-C15-N16-O17 101° | 0.097

### CC(=O)N[C@H]1c2cnsc2[C@H]([C@H](C)N)[C@@H]([N+](=O)[O-])C[C@@H]1Br

1: C1-C2-N4-C5 -172°; C2-N4-C5-C6 163°; C10-C11-C12-C13 68°; C11-C12-N14-H33 167°; C11-C15-N16-O17 78° | 0.000
2: C1-C2-N4-C5 170°; C2-N4-C5-C6 75°; C10-C11-C12-C13 67°; C11-C12-N14-H33 75°; C11-C15-N16-O17 77° | 0.001
3: C1-C2-N4-C5 169°; C2-N4-C5-C6 79°; C10-C11-C12-C13 -60°; C11-C12-N14-H33 173°; C11-C15-N16-O17 33° | 0.080
4: C1-C2-N4-C5 170°; C2-N4-C5-C6 83°; C10-C11-C12-C13 71°; C11-C12-N14-H33 -169°; C11-C15-N16-O17 -51° | 0.098
5: C1-C2-N4-C5 -175°; C2-N4-C5-C6 163°; C10-C11-C12-C13 64°; C11-C12-N14-H33 66°; C11-C15-N16-O17 70° | 0.140

### CC(=O)N[C@H]1c2n[nH]nc2S[C@]1(O)C(F)(F)F

1: C1-C2-N4-C5 -173°; C2-N4-C5-C6 169°; S11-C12-O13-H24 164°; S11-C12-C14-F15 176°; hydrogen bond O13-H···O3 1.86 Å | 0.000
2: C1-C2-N4-C5 170°; C2-N4-C5-C6 -52°; S11-C12-O13-H24 70°; S11-C12-C14-F15 -62°; hydrogen bond O13-H···O3 1.86 Å | 0.000
3: C1-C2-N4-C5 175°; C2-N4-C5-C6 131°; S11-C12-O13-H24 -44°; S11-C12-C14-F15 176° | 0.067
4: C1-C2-N4-C5 176°; C2-N4-C5-C6 128°; S11-C12-O13-H24 -43°; S11-C12-C14-F15 177° | 0.068
5: C1-C2-N4-C5 13°; C2-N4-C5-C6 139°; S11-C12-O13-H24 83°; S11-C12-C14-F15 -62° | 0.152

### CC(=O)N[C@H]1c2n[nH]nc2S[C@@]1(O)C(F)(F)F

1: C1-C2-N4-C5 -175°; C2-N4-C5-C6 169°; S11-C12-O13-H24 -156°; S11-C12-C14-F15 -171°; hydrogen bond O13-H···O3 1.83 Å | 0.000
2: C1-C2-N4-C5 -178°; C2-N4-C5-C6 130°; S11-C12-O13-H24 49°; S11-C12-C14-F15 176° | 0.176
3: C1-C2-N4-C5 179°; C2-N4-C5-C6 -42°; S11-C12-O13-H24 39°; S11-C12-C14-F15 179° | 0.255

### CC(=O)N[C@H]1c2nnncc2C[C@H]1B(O)O

1: C1-C2-N4-C5 -171°; C2-N4-C5-C6 -179°; C12-C13-B14-O15 -162°; C13-B14-O15-H26 -6°; C13-B14-O16-H27 180°; hydrogen bond O15-H···O3 1.93 Å | 0.000
2: C1-C2-N4-C5 171°; C2-N4-C5-C6 -56°; C12-C13-B14-O15 46°; C13-B14-O15-H26 8°; C13-B14-O16-H27 -180°; hydrogen bond O15-H···O3 1.89 Å | 0.073
3: C1-C2-N4-C5 168°; C2-N4-C5-C6 -55°; C12-C13-B14-O15 -133°; C13-B14-O15-H26 -180°; C13-B14-O16-H27 9°; hydrogen bond O16-H···O3 1.91 Å | 0.084
4: C1-C2-N4-C5 -178°; C2-N4-C5-C6 -73°; C12-C13-B14-O15 -18°; C13-B14-O15-H26 12°; C13-B14-O16-H27 176° | 0.218
5: C1-C2-N4-C5 -7°; C2-N4-C5-C6 131°; C12-C13-B14-O15 -170°; C13-B14-O15-H26 -175°; C13-B14-O16-H27 175° | 0.467